# Geometry, computed (gas phase, Å, at the energy minimum)

## NC(=O)C[C@@H](C=O)[C@@H]1CO1, C6H9NO3

Rotational constants (GHz): 1.726, 1.221, 0.910

19
NC(=O)C[C@@H](C=O)[C@@H]1CO1
H 0.405 2.083 0.299
H -0.374 -1.923 -1.174
H 0.076 2.074 2.106
O -2.274 -0.389 0.909
C 0.885 -0.685 0.052
C 0.546 1.596 1.258
H -2.706 0.790 -1.246
H -1.322 0.104 -2.050
H 1.676 -1.427 0.219
O 0.828 0.092 -2.226
C 1.363 0.110 -1.140
C -0.427 -1.433 -0.202
H -0.561 -2.189 0.568
C 0.816 0.164 1.302
H 2.272 0.707 -0.971
H 0.524 -0.374 2.196
C -1.641 -0.523 -0.123
O 1.874 1.103 1.494
N -1.958 0.121 -1.273

## NC(=O)C[C@@H](C=O)c1ccccc1, C10H11NO2

Rotational constants (GHz): 1.723, 0.445, 0.397

24
NC(=O)C[C@@H](C=O)c1ccccc1
H 0.012 1.452 1.017
H 0.533 -1.915 -0.574
H 2.153 -0.198 -4.145
C -1.501 -0.060 0.774
O -2.557 1.600 2.126
C 1.717 -0.078 -3.164
C -0.041 0.394 0.742
C 0.948 1.348 -1.380
H 0.782 2.339 -0.978
H 1.783 2.067 -3.219
H -2.723 -0.134 3.885
C 1.509 1.194 -2.644
N -2.404 -0.487 2.999
C 1.363 -1.196 -2.416
C 0.812 -0.368 1.731
H -1.552 -1.145 0.693
C 0.803 -1.041 -1.153
H 1.853 -0.014 1.821
H 1.525 -2.188 -2.813
C -2.198 0.441 2.025
C 0.587 0.233 -0.627
H -1.813 -1.300 3.005
O 0.431 -1.322 2.369
H -2.021 0.381 -0.074

## NC(=O)C[C@@H](F)C=O, C4H6FNO2

Rotational constants (GHz): 3.076, 1.565, 1.316

14
NC(=O)C[C@@H](F)C=O
O -2.347 -1.023 0.763
H 0.995 1.298 -2.695
H 0.109 -1.519 -0.366
C -1.664 -0.117 1.167
H 1.593 -0.741 0.198
C -0.166 -0.290 1.342
H -2.071 0.856 1.476
H -0.005 -1.106 2.048
C 0.264 0.517 -0.966
F 0.370 0.857 1.901
N 1.164 0.622 -1.973
C 0.526 -0.592 0.033
O -0.704 1.246 -0.868
H 1.936 -0.009 -2.061

## NC[C@@H](C=O)C(F)(F)F, C4H6F3NO

Rotational constants (GHz): 2.404, 1.240, 0.991

15
NC[C@@H](C=O)C(F)(F)F
H -0.630 -0.082 -1.525
C 0.078 0.008 0.495
F -2.243 0.437 0.579
H 1.444 -1.380 -2.172
H -0.348 -1.654 -0.775
F -1.555 -1.428 1.409
C 0.453 1.478 0.426
H 0.835 -0.485 1.111
O 0.762 2.026 -0.603
N 1.411 -0.738 -1.393
C 0.049 -0.646 -0.880
H 0.447 2.026 1.380
C -1.231 -0.145 1.235
F -1.175 0.417 2.451
H 1.703 0.166 -1.738